Conformers (calculated, gas phase, atoms numbered as in the SMILES, hydrogens last, from a machine-learned potential, ±0.004 eV):

C=C[C@@H](S/C=C\S)C1CC1

{"conformer": "1", "shape": "C1-C2-C3-S4 117°; C2-C3-S4-C5 -59°; C3-S4-C5-C6 178°; C5-C6-S7-H17 -8°; C2-C3-C8-C9 87°", "energy_above_the_lowest_ev": 0.000}
{"conformer": "2", "shape": "C1-C2-C3-S4 115°; C2-C3-S4-C5 -65°; C3-S4-C5-C6 -146°; C5-C6-S7-H17 8°; C2-C3-C8-C9 -42°", "energy_above_the_lowest_ev": 0.009}
{"conformer": "3", "shape": "C1-C2-C3-S4 114°; C2-C3-S4-C5 -60°; C3-S4-C5-C6 -146°; C5-C6-S7-H17 175°; C2-C3-C8-C9 87°", "energy_above_the_lowest_ev": 0.019}
{"conformer": "4", "shape": "C1-C2-C3-S4 -127°; C2-C3-S4-C5 59°; C3-S4-C5-C6 -141°; C5-C6-S7-H17 6°; C2-C3-C8-C9 155°", "energy_above_the_lowest_ev": 0.036}
{"conformer": "5", "shape": "C1-C2-C3-S4 118°; C2-C3-S4-C5 70°; C3-S4-C5-C6 -107°; C5-C6-S7-H17 1°; C2-C3-C8-C9 158°", "energy_above_the_lowest_ev": 0.041}

C=C[C@@H](S/C=C/S)[S@@](C)=O

{"conformer": "1", "shape": "C1-C2-C3-S4 7°; C2-C3-S4-C5 -161°; C3-S4-C5-C6 126°; C5-C6-S7-H17 -1°; C2-C3-S8-C9 -55°", "energy_above_the_lowest_ev": 0.000}
{"conformer": "2", "shape": "C1-C2-C3-S4 8°; C2-C3-S4-C5 -157°; C3-S4-C5-C6 -134°; C5-C6-S7-H17 -150°; C2-C3-S8-C9 -57°", "energy_above_the_lowest_ev": 0.002}
{"conformer": "3", "shape": "C1-C2-C3-S4 -63°; C2-C3-S4-C5 -163°; C3-S4-C5-C6 125°; C5-C6-S7-H17 0°; C2-C3-S8-C9 69°", "energy_above_the_lowest_ev": 0.007}
{"conformer": "4", "shape": "C1-C2-C3-S4 118°; C2-C3-S4-C5 48°; C3-S4-C5-C6 -129°; C5-C6-S7-H17 -159°; C2-C3-S8-C9 172°", "energy_above_the_lowest_ev": 0.010}
{"conformer": "5", "shape": "C1-C2-C3-S4 154°; C2-C3-S4-C5 -165°; C3-S4-C5-C6 127°; C5-C6-S7-H17 -1°; C2-C3-S8-C9 -47°", "energy_above_the_lowest_ev": 0.014}

C=C[C@@H](S/C=C\S)[S@](C)=O

{"conformer": "1", "shape": "C1-C2-C3-S4 146°; C2-C3-S4-C5 -159°; C3-S4-C5-C6 134°; C5-C6-S7-H17 -5°; C2-C3-S8-C9 -61°", "energy_above_the_lowest_ev": 0.000}
{"conformer": "2", "shape": "C1-C2-C3-S4 1°; C2-C3-S4-C5 -157°; C3-S4-C5-C6 135°; C5-C6-S7-H17 -6°; C2-C3-S8-C9 -68°", "energy_above_the_lowest_ev": 0.010}
{"conformer": "3", "shape": "C1-C2-C3-S4 10°; C2-C3-S4-C5 66°; C3-S4-C5-C6 152°; C5-C6-S7-H17 -6°; C2-C3-S8-C9 162°", "energy_above_the_lowest_ev": 0.023}
{"conformer": "4", "shape": "C1-C2-C3-S4 8°; C2-C3-S4-C5 69°; C3-S4-C5-C6 136°; C5-C6-S7-H17 -170°; C2-C3-S8-C9 167°", "energy_above_the_lowest_ev": 0.034}
{"conformer": "5", "shape": "C1-C2-C3-S4 119°; C2-C3-S4-C5 -170°; C3-S4-C5-C6 72°; C5-C6-S7-H17 11°; C2-C3-S8-C9 70°", "energy_above_the_lowest_ev": 0.042}

C=C[C@@H](S/C=C/S)[Si](C)(C)C

{"conformer": "1", "shape": "C1-C2-C3-S4 123°; C2-C3-S4-C5 -63°; C3-S4-C5-C6 -144°; C5-C6-S7-H18 -145°; C2-C3-Si8-C9 -179°", "energy_above_the_lowest_ev": 0.000}
{"conformer": "2", "shape": "C1-C2-C3-S4 123°; C2-C3-S4-C5 -62°; C3-S4-C5-C6 -132°; C5-C6-S7-H18 2°; C2-C3-Si8-C9 61°", "energy_above_the_lowest_ev": 0.005}
{"conformer": "3", "shape": "C1-C2-C3-S4 123°; C2-C3-S4-C5 -63°; C3-S4-C5-C6 -155°; C5-C6-S7-H18 133°; C2-C3-Si8-C9 58°", "energy_above_the_lowest_ev": 0.031}